**Acidities of O=C(O)NCO, computed (gas phase, 298.15 K, machine-learned potential, ±0.4 kcal/mol)**

| ion formed | atom | deprotonation enthalpy (kcal/mol) |
| --- | --- | --- |
| O=C([O-])NCO | O | 338.7 |
| O=C(O)[N-]CO | N | 351.4 |